Reaction enthalpies from bond strengths (computed, gas phase, 298.15 K, bond dissociation enthalpies in kJ/mol, machine-learned potential, ±2 kJ/mol):

CC(=O)c1nc(S(C)(=O)=O)cs1 + hydrogen, [H][H] -> CS(=O)(=O)c1csc(C=O)n1 + methane, C
Broken: C-C in CC(=O)c1nc(S(C)(=O)=O)cs1 376, H-H in hydrogen, [H][H] 435
Formed: C-H in CS(=O)(=O)c1csc(C=O)n1 390, C-H in methane, C 438
ΔH = 811 - 828 = -17 kJ/mol

Nc1ccc(CO)nc1 + chloromethane, CCl -> CC(O)c1ccc(N)cn1 + hydrogen chloride, Cl
Broken: C-H in Nc1ccc(CO)nc1 334, C-Cl in chloromethane, CCl 350
Formed: C-C in CC(O)c1ccc(N)cn1 301, H-Cl in hydrogen chloride, Cl 431
ΔH = 684 - 732 = -48 kJ/mol

Clc1ccc2c(-c3ccccc3)c[nH]c2c1 + hydrogen sulfide, S -> Sc1c[nH]c2cc(Cl)ccc12 + benzene, c1ccccc1
Broken: C-C in Clc1ccc2c(-c3ccccc3)c[nH]c2c1 526, S-H in hydrogen sulfide, S 380
Formed: C-S in Sc1c[nH]c2cc(Cl)ccc12 399, C-H in benzene, c1ccccc1 471
ΔH = 906 - 870 = 36 kJ/mol

CC(Nc1ccco1)C(=O)O + hydrogen fluoride, F -> FNc1ccco1 + propionic acid, CCC(=O)O
Broken: N-C in CC(Nc1ccco1)C(=O)O 228, F-H in hydrogen fluoride, F 570
Formed: N-F in FNc1ccco1 187, C-H in propionic acid, CCC(=O)O 392
ΔH = 798 - 579 = 219 kJ/mol